## Reaction thermochemistry (computed, gas phase, 298.15 K, ±0.03 eV)

| reaction | type | reaction enthalpy (eV) | ΔG (eV) | log10 K |
| --- | --- | --- | --- | --- |
| O=C(CO)OCC1CC1 + ClCl → O=C(CO)OCC1(Cl)CC1 + Cl | chlorination of a saturated carbon | -1.250 | -1.211 | 20.5 |